Conformers (computed, isolated molecules, atoms numbered as in the SMILES, hydrogens last, from a machine-learned potential, ±0.1 kcal/mol)

**CCN1[C@@H](OCC#N)CCS[C@@]1(C)N(C)CC#C/C=N\O**

| conformer | shape | ΔE (kcal/mol) |
| --- | --- | --- |
| 1 | C1-C2-N3-C4 -83°; N3-C4-O5-C6 -73°; C4-O5-C6-C7 -71°; S11-C12-N14-C15 -49°; C12-N14-C16-C17 -154° | 0.00 |
| 2 | C1-C2-N3-C4 -83°; N3-C4-O5-C6 -73°; C4-O5-C6-C7 -70°; S11-C12-N14-C15 -49°; C12-N14-C16-C17 -154° | 1.66 |
| 3 | C1-C2-N3-C4 -86°; N3-C4-O5-C6 -72°; C4-O5-C6-C7 -171°; S11-C12-N14-C15 -46°; C12-N14-C16-C17 -154° | 2.67 |
| 4 | C1-C2-N3-C4 124°; N3-C4-O5-C6 -69°; C4-O5-C6-C7 171°; S11-C12-N14-C15 -171°; C12-N14-C16-C17 168°; C2 on N3 axial; O5 on C4 equatorial; C13 on C12 axial; N14 on C12 equatorial | 3.20 |
| 5 | C1-C2-N3-C4 -83°; N3-C4-O5-C6 -72°; C4-O5-C6-C7 -71°; S11-C12-N14-C15 -174°; C12-N14-C16-C17 -76° | 3.26 |

**CCN1[C@@H](OCC#N)CCS[C@]1(C)N(C)CC#C/C=N/O**

| conformer | shape | ΔE (kcal/mol) |
| --- | --- | --- |
| 1 | C1-C2-N3-C4 126°; N3-C4-O5-C6 -76°; C4-O5-C6-C7 -77°; S11-C12-N14-C15 48°; C12-N14-C16-C17 147°; C2 on N3 axial; O5 on C4 equatorial; C13 on C12 equatorial; N14 on C12 axial | 0.00 |
| 2 | C1-C2-N3-C4 128°; N3-C4-O5-C6 -68°; C4-O5-C6-C7 -66°; S11-C12-N14-C15 177°; C12-N14-C16-C17 74°; C2 on N3 axial; O5 on C4 equatorial; C13 on C12 equatorial; N14 on C12 axial | 1.32 |
| 3 | C1-C2-N3-C4 127°; N3-C4-O5-C6 -70°; C4-O5-C6-C7 173°; S11-C12-N14-C15 -178°; C12-N14-C16-C17 -158°; C2 on N3 axial; O5 on C4 equatorial; C13 on C12 equatorial; N14 on C12 axial | 2.97 |
| 4 | C1-C2-N3-C4 128°; N3-C4-O5-C6 -69°; C4-O5-C6-C7 178°; S11-C12-N14-C15 51°; C12-N14-C16-C17 -83°; C2 on N3 axial; O5 on C4 equatorial; C13 on C12 equatorial; N14 on C12 axial | 3.04 |
| 5 | C1-C2-N3-C4 127°; N3-C4-O5-C6 -69°; C4-O5-C6-C7 176°; S11-C12-N14-C15 180°; C12-N14-C16-C17 77°; C2 on N3 axial; O5 on C4 equatorial; C13 on C12 equatorial; N14 on C12 axial | 3.10 |